Bond dissociation enthalpy by substituent, calculated (gas phase, 298.15 K, machine-learned potential, ±1.9 kJ/mol):

substituent: molecule | product | bond dissociation enthalpy (kJ/mol)
- dihydroxyboryl: C[Si](C)(C)CC(O)B(O)O | [CH2][Si](C)(C)C + O[CH]B(O)O | 301.7
- 4-fluorophenyl: C[Si](C)(C)CC(O)c1ccc(F)cc1 | [CH2][Si](C)(C)C + O[CH]c1ccc(F)cc1 | 309.2
- 4-aminophenyl: C[Si](C)(C)CC(O)c1ccc(N)cc1 | [CH2][Si](C)(C)C + Nc1ccc([CH]O)cc1 | 310.3
- cyano: C[Si](C)(C)CC(O)C#N | [CH2][Si](C)(C)C + N#C[CH]O | 320.3
- H: C[Si](C)(C)CCO | [CH2][Si](C)(C)C + [CH2]O | 350.6
- hydroxymethyl: C[Si](C)(C)CC(O)CO | [CH2][Si](C)(C)C + O[CH]CO | 353.4
- hydroxy: C[Si](C)(C)CC(O)O | [CH2][Si](C)(C)C + O[CH]O | 374.5